Bonds broken and formed (computed, isolated molecules, 298.15 K, bond dissociation enthalpies in kJ/mol, from a machine-learned potential, ±2 kJ/mol)

NCNC(=O)CC(F)(F)F + methane (C) -> CCNC(=O)CC(F)(F)F + ammonia (N): ΔH -14 kJ/mol
  broken: C-N in NCNC(=O)CC(F)(F)F 349, C-H in methane (C) 438
  formed: C-C in CCNC(=O)CC(F)(F)F 352, N-H in ammonia (N) 449

CC1CC(c2ccccc2)CO1 + bromine (BrBr) -> bromobenzene (Brc1ccccc1) + CC1CC(Br)CO1: ΔH -17 kJ/mol
  broken: C-C in CC1CC(c2ccccc2)CO1 421, Br-Br in bromine (BrBr) 192
  formed: C-Br in bromobenzene (Brc1ccccc1) 343, C-Br in CC1CC(Br)CO1 287

CSc1nc(C(F)(F)F)co1 + hydrogen bromide (Br) -> FC(F)(F)c1coc(Br)n1 + methanethiol (CS): ΔH 51 kJ/mol
  broken: C-S in CSc1nc(C(F)(F)F)co1 400, Br-H in hydrogen bromide (Br) 365
  formed: C-Br in FC(F)(F)c1coc(Br)n1 354, S-H in methanethiol (CS) 360